## Computed geometry and vibrations (isolated molecules, Å, at the energy minimum)

### C=C[C@H]1NC(=O)[C@@H]1[C@@H]1CO1, C7H9NO2

Frequencies (harmonic, cm-1): 66, 85, 92, 140, 186, 261, 326, 372, 406, 434, 506, 548, 686, 729, 762, 804, 879, 908, 943, 950, 966, 1014, 1019, 1059, 1096, 1105, 1157, 1179, 1182, 1194, 1223, 1261, 1284, 1312, 1341, 1363, 1391, 1437, 1470, 1530, 1694, 1852, 3066, 3089, 3122, 3130, 3145, 3155, 3226, 3242, 3619
Zero-point energy: 4.154 eV
Entropy at 298.15 K (vibrations below 60 cm^-1 counted as 60): 403.7 J/(mol K)
Rotational constants (GHz): 2.185, 1.017, 0.776

19
C=C[C@H]1NC(=O)[C@@H]1[C@@H]1CO1 C7H9NO2
C -1.3314 -0.7744 -2.7724
C -1.5147 -0.4019 -1.5069
C -0.4877 0.3175 -0.7069
N -0.9830 1.4787 0.0455
C -0.5469 1.0497 1.2669
O -0.5309 1.5545 2.3580
C -0.0961 -0.2988 0.6728
C 1.3441 -0.6589 0.8421
C 2.1318 -0.1694 1.9727
O 2.2635 0.4195 0.6702
H -0.4110 -0.5456 -3.2935
H -2.0908 -1.3157 -3.3166
H -2.4440 -0.6282 -0.9949
H 0.3936 0.5497 -1.3069
H -1.2487 2.3999 -0.2619
H -0.7469 -1.1217 0.9689
H 1.6557 -1.5801 0.3606
H 1.6502 0.4633 2.7059
H 2.9931 -0.7382 2.2965

### C=C[C@H]1NC(=O)[C@H]1COC, C7H11NO2

Frequencies (harmonic, cm-1): 49, 66, 97, 111, 128, 215, 245, 281, 288, 353, 377, 477, 566, 587, 649, 693, 771, 847, 924, 944, 966, 998, 1013, 1022, 1074, 1120, 1143, 1170, 1177, 1190, 1199, 1237, 1266, 1283, 1322, 1343, 1386, 1394, 1434, 1453, 1482, 1500, 1511, 1525, 1693, 1851, 2991, 2999, 3031, 3055, 3055, 3110, 3142, 3152, 3175, 3245, 3622
Zero-point energy: 4.773 eV
Entropy at 298.15 K (vibrations below 60 cm^-1 counted as 60): 427.2 J/(mol K)
Rotational constants (GHz): 1.708, 1.055, 0.746

21
C=C[C@H]1NC(=O)[C@H]1COC C7H11NO2
C -0.6022 2.3968 0.5850
C -0.2344 1.2691 1.1898
C -1.0340 0.0097 1.1935
N -2.3214 0.0593 0.4995
C -2.0437 -0.9417 -0.3892
O -2.6831 -1.4599 -1.2660
C -0.6270 -1.1151 0.1825
C 0.4890 -0.8256 -0.7816
O 1.7076 -0.8917 -0.0734
C 2.8030 -0.5931 -0.9091
H 0.0242 3.2758 0.6183
H -1.5338 2.4640 0.0400
H 0.7087 1.2167 1.7196
H -1.1172 -0.3773 2.2104
H -3.1811 0.5404 0.7053
H -0.4821 -2.0843 0.6556
H 0.4711 -1.5634 -1.5916
H 0.3632 0.1685 -1.2266
H 2.7221 0.4191 -1.3165
H 3.7023 -0.6662 -0.3051
H 2.8689 -1.3010 -1.7405

### C=C[C@H]1NC(=O)[C@@H]1[SiH3], C5H9NOSi

Frequencies (harmonic, cm-1): 50, 84, 125, 131, 157, 274, 320, 401, 438, 474, 568, 592, 666, 695, 759, 851, 905, 937, 948, 954, 963, 970, 1014, 1018, 1057, 1112, 1148, 1187, 1235, 1267, 1313, 1353, 1382, 1469, 1693, 1848, 2252, 2256, 2278, 3042, 3092, 3146, 3157, 3243, 3620
Zero-point energy: 3.499 eV
Entropy at 298.15 K (vibrations below 60 cm^-1 counted as 60): 398.1 J/(mol K)
Rotational constants (GHz): 2.273, 1.297, 0.898

17
C=C[C@H]1NC(=O)[C@@H]1[SiH3] C5H9NOSi
C 2.3951 1.4820 -0.1206
C 1.5801 0.6677 0.5470
C 0.5598 -0.1907 -0.1146
N 0.5425 -1.5869 0.3315
C -0.7354 -1.5642 0.8216
O -1.4314 -2.4014 1.3298
C -0.8999 -0.0854 0.4366
Si -2.2339 0.2572 -0.8322
H 3.1147 2.1047 0.3896
H 2.3564 1.5465 -1.2002
H 1.6256 0.6026 1.6289
H 0.6283 -0.0939 -1.2009
H 1.1939 -2.3435 0.2032
H -0.9893 0.5648 1.3070
H -3.5702 0.0767 -0.2415
H -2.0927 1.6412 -1.3265
H -2.0435 -0.6776 -1.9586